Electron affinities of radicals, computed (isolated molecules, 298.15 K, machine-learned potential, ±1.8 kJ/mol):

| radical | anion | electron affinity (kJ/mol) |
| --- | --- | --- |
| CC#C[CH]C(=O)Br | CC#C[CH-]C(=O)Br | 263.5 |